## Enthalpies of isomers (calculated, isolated molecules, 298.15 K)

### C17H31O3P (±1.3 kJ/mol)

isomer: relative enthalpy (kJ/mol)
CC[C@](C)(CCO)[C@]12C[C@@H](P(C)C)C[C@H]1C[C@H]2C(=O)OC: 0
CC[C@](C)(CCO)[C@]12C[C@H](P(C)C)C[C@H]1C[C@@H]2C(=O)OC: 8
CC[C@](C)(CCO)[C@]12C[C@@H](P(C)C)C[C@@H]1C[C@H]2C(=O)OC: 135

### C6H9NO2S (±1.9 kJ/mol)

CSC[C@H](CC#N)C(=O)O: 0
C[S@](=O)[C@H](CC#N)CC=O: 149
C#CCOC(=O)NCSC: 173
C#CCNC(=O)OCSC: 175
C#CCN(C=O)C[S@](C)=O: 280
C#CCC[C@H](N=O)[S@](C)=O: 498

### C7H10O3 (±1.9 kJ/mol)

CCC(=C=O)CCC(=O)O: 0
CC(=O)C(=C=O)CCCO: 40
COCC(=C=O)C[C@H]1CO1: 242

### C7H12O4S (±0.9 kJ/mol)

CC(=O)O[C@H](C[S@](C)=O)[C@@H]1CO1: 0
CC(=O)O[C@H](C[S@@](C)=O)[C@@H]1CO1: 2
CC(=O)O[C@H](C[S@](C)=O)[C@H]1CO1: 2
CC(=O)O[C@H](C[S@@](C)=O)[C@H]1CO1: 2